**Bonds broken and formed, computed (gas phase, 298.15 K, bond dissociation enthalpies in kJ/mol, machine-learned potential, ±2 kJ/mol)**

COc1cocc1O + ammonia, N → CON + Oc1ccoc1: ΔH 157 kJ/mol
  broken: O-C in COc1cocc1O 443, N-H in ammonia, N 449
  formed: O-N in CON 231, C-H in Oc1ccoc1 504